Reaction energies, computed (gas phase, 298.15 K, from a machine-learned potential, ±0.6 kcal/mol)

reaction: type; heat of reaction (kcal/mol)
C#CCC(C)(C)N + methane, C → propyne, C#CC + CC(C)(C)N: exchange of groups with methane; 3.2
C#CCC(C)(C)N + chlorine, ClCl → C#CC(Cl)C(C)(C)N + hydrogen chloride, Cl: chlorination of a saturated carbon; -27.2
CC(=O)OC1CNCCO1 + methane, C → ethane, CC + O=COC1CNCCO1: exchange of groups with methane; 8.6
CC(=O)OC1CNCCO1 + chlorine, ClCl → CC(=O)OC1(Cl)CNCCO1 + hydrogen chloride, Cl: chlorination of a saturated carbon; -31.1
COCPC(F)F + chlorine, ClCl → COC(Cl)PC(F)F + hydrogen chloride, Cl: chlorination of a saturated carbon; -31.1
COCPC(F)F + chlorine, ClCl → COCPC(F)(F)Cl + hydrogen chloride, Cl: chlorination of a saturated carbon; -28.5